## Calculated bonds broken and formed (gas phase, 298.15 K, bond dissociation enthalpies in kJ/mol, from a machine-learned potential, ±2 kJ/mol)

BrC=CC1CO1 + hydrogen ([H][H]) -> vinyloxirane (C=CC1CO1) + hydrogen bromide (Br): ΔH -60.1 kJ/mol
  broken: C-Br in BrC=CC1CO1 338.8, H-H in hydrogen ([H][H]) 435.4
  formed: C-H in vinyloxirane (C=CC1CO1) 469.6, Br-H in hydrogen bromide (Br) 364.7

BrC=Cc1cccs1 + hydrogen chloride (Cl) -> Clc1ccc(C=CBr)s1 + hydrogen ([H][H]): ΔH 77.7 kJ/mol
  broken: C-H in BrC=Cc1cccs1 493.6, Cl-H in hydrogen chloride (Cl) 431.1
  formed: C-Cl in Clc1ccc(C=CBr)s1 411.6, H-H in hydrogen ([H][H]) 435.4

vinylacetylene (C#CC=C) + hydrogen peroxide (OO) -> water (O) + C#CC=CO: ΔH -295.7 kJ/mol
  broken: H-C in vinylacetylene (C#CC=C) 472.7, O-O in hydrogen peroxide (OO) 209.5
  formed: H-O in water (O) 496.4, C-O in C#CC=CO 481.5

C#CC=CC(=O)OC + methane (C) -> C#CC=CC(C)=O + methanol (CO): ΔH 65.6 kJ/mol
  broken: C-O in C#CC=CC(=O)OC 419.4, C-H in methane (C) 438.0
  formed: C-C in C#CC=CC(C)=O 353.7, O-H in methanol (CO) 438.1

C#CC=CC(C)(C)C + water (O) -> CC(C)(C)C=CC#CO + hydrogen ([H][H]): ΔH 112.9 kJ/mol
  broken: C-H in C#CC=CC(C)(C)C 543.3, O-H in water (O) 496.4
  formed: C-O in CC(C)(C)C=CC#CO 491.4, H-H in hydrogen ([H][H]) 435.4